Geometry, calculated (isolated molecules, Å, at the energy minimum)

12
C3H5FO3
C -0.1334 -1.1203 -0.0125
H 0.2350 2.2803 -0.0254
H 1.6560 -0.4746 1.2029
O -1.1752 -1.2798 -0.8379
H -1.5907 -2.1210 -0.6094
O 0.1953 -1.9179 0.8241
H 0.9042 0.2141 -1.2964
C -0.3401 1.3573 -0.0187
F -0.9460 1.2330 1.2183
O 1.7197 0.2590 0.5798
C 0.5949 0.1870 -0.2466
H -1.1196 1.3829 -0.7783

Structure: O=C(O)[C@H](O)CF

21
C8H9NO3
C 0.6506 -0.1967 -2.0368
H 2.3355 0.9919 -1.5717
C -1.4868 0.6295 0.4171
C 1.6464 0.3368 -1.0306
C 0.1199 -0.5566 1.7067
O 2.3565 -0.7336 -0.4701
C -0.1510 0.4136 0.7444
C 0.9512 1.1674 0.0581
H 0.5611 2.0786 -0.3941
C -2.4723 -0.1183 1.0514
N -2.2198 -1.0506 1.9717
H -0.7429 -2.0090 3.0308
H 1.1379 -0.7700 1.9983
H -1.7609 1.3738 -0.3185
O -0.0333 0.7755 -2.6557
C -0.9359 -1.2519 2.2817
O 0.4943 -1.3697 -2.2556
H 1.9834 -1.5412 -0.8448
H -0.6420 0.3421 -3.2676
H -3.5156 0.0420 0.8112
H 1.7236 1.4463 0.7742

Structure: O=C(O)[C@H](O)Cc1ccncc1

25
C8H14O3
C 0.8235 -0.5986 -0.2641
C -2.0783 2.1811 0.9351
H 3.2282 -2.3743 -3.4541
O 3.2783 -1.4181 -1.4043
H 1.2842 0.3724 -0.4820
H -2.4558 2.0556 -0.0782
H -0.0820 0.1933 2.1884
H 0.4218 -2.4272 -1.3277
C 2.2693 -1.6823 -2.0129
H -0.1195 2.6261 1.8194
H 2.4359 -1.3159 0.5028
H 0.2958 -0.9938 -2.3339
H -2.9363 0.1481 1.4526
H -2.5216 3.0780 1.3609
C -0.6052 -0.3868 0.1960
C 0.8685 -1.4500 -1.5255
H -1.0234 -1.3616 0.4626
C -0.7150 0.5557 1.3817
O 1.5221 -1.2300 0.7947
H 0.0232 2.2688 0.0919
H -1.1939 0.0019 -0.6412
O 2.2969 -2.2420 -3.2345
C -2.1833 0.8753 1.7548
C -0.5399 2.0479 0.9985
H -2.2936 1.0764 2.8190

Structure: O=C(O)C[C@H](O)CC1CCC1

14
C3H5NO5
H -1.8176 0.4969 -0.1712
O 0.9227 -1.8175 -1.4399
H -1.1248 -1.8525 0.0146
O 0.7834 1.4162 0.9493
N 0.9143 -1.5425 -0.2478
C 0.0921 1.3792 -0.0396
H 0.5842 3.0941 -0.5802
C -0.4417 -1.0587 0.3027
O 0.0123 2.3893 -0.9120
H -0.7514 0.0797 -1.5076
O 1.8573 -1.6068 0.5104
H 0.1769 -0.2369 1.8909
C -0.7934 0.2280 -0.4317
O -0.4143 -0.9686 1.6621

Structure: O=C(O)C[C@H](O)[N+](=O)[O-]

21
C8H9NO3
C 0.1553 -1.5136 0.2934
O 0.6052 0.2009 1.9405
O 0.5961 -3.8093 0.6324
H -0.8843 -1.5671 0.6232
C 0.9307 -2.5713 1.0256
H 1.1553 -0.4428 2.4005
C 0.7044 -0.1148 0.5697
H 1.1190 -4.4213 1.1666
H -2.4411 3.2931 0.0043
H -0.4852 2.0497 -3.3793
H 0.1650 -1.7449 -0.7717
H -1.1776 1.6980 1.4323
C -1.7056 2.6323 -0.4360
C -1.0059 1.7379 0.3678
H 0.8566 0.4063 -2.1118
N -1.5345 2.7469 -1.7544
C -0.6238 1.9432 -2.3111
H 1.7521 -0.0823 0.2509
C -0.0666 0.9046 -0.2246
O 1.7587 -2.3640 1.8800
C 0.1262 1.0185 -1.5984

Structure: O=C(O)C[C@H](O)c1ccncc1

19
C5H10O4
C 1.0598 1.1335 -0.6157
C 0.9812 -0.3225 -1.0450
H -1.7187 -0.4250 -0.9484
C -1.5809 0.2435 1.0484
O 2.2929 -0.8481 -1.1385
C -1.3169 -0.7968 -0.0035
H 0.2023 -2.2194 -0.5204
H 0.6032 -1.2291 0.8663
H 2.7635 -0.5138 -0.3670
H -1.9410 -1.6519 0.2627
H 1.0919 1.0545 1.3114
O -0.7810 0.6773 1.8429
O -2.8612 0.6483 1.0386
H 0.0669 1.5907 -0.5756
H 0.5596 -0.3629 -2.0532
O 1.7356 1.2565 0.6220
C 0.1443 -1.2072 -0.1233
H -2.9518 1.2957 1.7496
H 1.6502 1.6769 -1.3513

Structure: O=C(O)CC[C@H](O)CO